## Bond lengths and angles, computed (gas phase, atoms numbered as in the SMILES, hydrogens last)

### C=C(C)C/C(=N/CN)OC

| bond | length (Å) |
| --- | --- |
| C1=C2 | 1.334 |
| C2-C3 | 1.499 |
| C2-C4 | 1.512 |
| C4-C5 | 1.505 |
| C5=N6 | 1.267 |
| N6-C7 | 1.461 |
| C7-N8 | 1.445 |
| C5-O9 | 1.363 |
| O9-C10 | 1.425 |

| angle | value (degrees) |
| --- | --- |
| C1-C2-C3 | 122.5 |
| C1-C2-C4 | 121.2 |
| C3-C2-C4 | 116.3 |
| C2-C4-C5 | 113.0 |
| C4-C5-N6 | 120.4 |
| C4-C5-O9 | 119.4 |
| N6-C5-O9 | 120.1 |
| C5-N6-C7 | 117.6 |
| N6-C7-N8 | 113.0 |
| C5-O9-C10 | 119.2 |

### C=C(C)C/C(=N\CN)OC

| bond | length (Å) |
| --- | --- |
| C1=C2 | 1.334 |
| C2-C3 | 1.499 |
| C2-C4 | 1.509 |
| C4-C5 | 1.512 |
| C5=N6 | 1.267 |
| N6-C7 | 1.459 |
| C7-N8 | 1.448 |
| C5-O9 | 1.352 |
| O9-C10 | 1.426 |

| angle | value (degrees) |
| --- | --- |
| C1-C2-C3 | 122.5 |
| C1-C2-C4 | 121.3 |
| C3-C2-C4 | 116.2 |
| C2-C4-C5 | 111.4 |
| C4-C5-N6 | 129.4 |
| C4-C5-O9 | 110.1 |
| N6-C5-O9 | 120.5 |
| C5-N6-C7 | 119.5 |
| N6-C7-N8 | 113.5 |
| C5-O9-C10 | 115.5 |

### O=C(Cl)/C=C/[C@H](O)C1CCC1

| bond | length (Å) |
| --- | --- |
| O1=C2 | 1.188 |
| C2-Cl3 | 1.796 |
| C2-C4 | 1.467 |
| C4=C5 | 1.334 |
| C5-C6 | 1.491 |
| C6-O7 | 1.415 |
| C6-C8 | 1.518 |
| C8-C9 | 1.544 |
| C9-C10 | 1.545 |
| C10-C11 | 1.545 |
| C11-C8 | 1.547 |

| angle | value (degrees) |
| --- | --- |
| O1-C2-Cl3 | 119.2 |
| O1-C2-C4 | 125.3 |
| Cl3-C2-C4 | 115.6 |
| C2-C4-C5 | 124.7 |
| C4-C5-C6 | 123.9 |
| C5-C6-O7 | 109.1 |
| C5-C6-C8 | 110.5 |
| O7-C6-C8 | 111.6 |
| C6-C8-C9 | 118.7 |
| C6-C8-C11 | 117.7 |
| C9-C8-C11 | 88.3 |
| C8-C9-C10 | 88.2 |
| C9-C10-C11 | 88.4 |
| C10-C11-C8 | 88.1 |

### O=C(Cl)/C=C\[C@H](O)C1CCC1

| bond | length (Å) |
| --- | --- |
| O1=C2 | 1.194 |
| C2-Cl3 | 1.776 |
| C2-C4 | 1.468 |
| C4=C5 | 1.341 |
| C5-C6 | 1.512 |
| C6-O7 | 1.420 |
| C6-C8 | 1.511 |
| C8-C9 | 1.543 |
| C9-C10 | 1.544 |
| C10-C11 | 1.545 |
| C11-C8 | 1.548 |

| angle | value (degrees) |
| --- | --- |
| O1-C2-Cl3 | 120.0 |
| O1-C2-C4 | 127.6 |
| Cl3-C2-C4 | 112.5 |
| C2-C4-C5 | 122.3 |
| C4-C5-C6 | 126.5 |
| C5-C6-O7 | 110.5 |
| C5-C6-C8 | 110.3 |
| O7-C6-C8 | 108.5 |
| C6-C8-C9 | 118.7 |
| C6-C8-C11 | 118.8 |
| C9-C8-C11 | 88.5 |
| C8-C9-C10 | 88.2 |
| C9-C10-C11 | 88.5 |
| C10-C11-C8 | 88.0 |

### C[C@H]1SC[C@H](F)[C@H](C)S1

| bond | length (Å) |
| --- | --- |
| C1-C2 | 1.521 |
| C2-S3 | 1.808 |
| S3-C4 | 1.803 |
| C4-C5 | 1.513 |
| C5-F6 | 1.399 |
| C5-C7 | 1.522 |
| C7-C8 | 1.522 |
| C7-S9 | 1.815 |
| S9-C2 | 1.808 |

| angle | value (degrees) |
| --- | --- |
| C1-C2-S3 | 108.1 |
| C1-C2-S9 | 107.8 |
| S3-C2-S9 | 113.3 |
| C2-S3-C4 | 99.6 |
| S3-C4-C5 | 112.5 |
| C4-C5-F6 | 107.1 |
| C4-C5-C7 | 115.1 |
| F6-C5-C7 | 107.3 |
| C5-C7-C8 | 113.7 |
| C5-C7-S9 | 110.4 |
| C8-C7-S9 | 113.3 |
| C7-S9-C2 | 100.9 |

### C[C@H]1SC[C@H](F)[C@@H](C)S1

| bond | length (Å) |
| --- | --- |
| C1-C2 | 1.520 |
| C2-S3 | 1.807 |
| S3-C4 | 1.800 |
| C4-C5 | 1.514 |
| C5-F6 | 1.400 |
| C5-C7 | 1.518 |
| C7-C8 | 1.521 |
| C7-S9 | 1.812 |
| S9-C2 | 1.807 |

| angle | value (degrees) |
| --- | --- |
| C1-C2-S3 | 108.6 |
| C1-C2-S9 | 108.3 |
| S3-C2-S9 | 113.0 |
| C2-S3-C4 | 98.5 |
| S3-C4-C5 | 113.5 |
| C4-C5-F6 | 106.2 |
| C4-C5-C7 | 114.2 |
| F6-C5-C7 | 107.5 |
| C5-C7-C8 | 111.8 |
| C5-C7-S9 | 111.1 |
| C8-C7-S9 | 107.3 |
| C7-S9-C2 | 100.6 |